**Calculated bond dissociation enthalpies (gas phase, 298.15 K, machine-learned potential, ±2 kJ/mol)**

**CSCC(O)CCN**

| bond | radicals formed | bond dissociation enthalpy (kJ/mol) |
| --- | --- | --- |
| C-S | methyl radical, [CH3] + NCCC(O)C[S] | 305.3 |
| C-S | C[S] + [CH2]C(O)CCN | 310.5 |
| C-C | [CH2]SC + NCC[CH]O | 325.1 |
| C-C | [CH2]C(O)CSC + [CH2]N | 354.0 |
| C-N | [CH2]CC(O)CSC + amino radical, [NH2] | 363.9 |
| C-C | CSC[CH]O + [CH2]CN | 364.4 |
| C-H | CSC[C](O)CCN + hydrogen atom, [H] | 383.9 |
| C-H | CSCC(O)C[CH]N + hydrogen atom, [H] | 388.9 |
| C-H | [CH2]SCC(O)CCN + hydrogen atom, [H] | 390.1 |
| C-H | CS[CH]C(O)CCN + hydrogen atom, [H] | 395.8 |
| C-O | CSC[CH]CCN + hydroxyl radical, [OH] | 408.9 |
| N-H | CSCC(O)CC[NH] + hydrogen atom, [H] | 420.0 |
| C-H | CSCC(O)[CH]CN + hydrogen atom, [H] | 423.3 |
| O-H | CSCC([O])CCN + hydrogen atom, [H] | 455.9 |

**CC#CC=CO[Si](C)(C)C**

| bond | radicals formed | bond dissociation enthalpy (kJ/mol) |
| --- | --- | --- |
| C-H | [CH2]C#CC=CO[Si](C)(C)C + hydrogen atom, [H] | 363.5 |
| O-Si | CC#CC=C[O] + C[Si](C)C | 386.0 |
| C-Si | CC#CC=CO[Si](C)C + methyl radical, [CH3] | 395.7 |
| C-H | [CH2][Si](C)(C)OC=CC#CC + hydrogen atom, [H] | 425.8 |
| C-H | CC#C[C]=CO[Si](C)(C)C + hydrogen atom, [H] | 427.0 |
| C-H | CC#CC=[C]O[Si](C)(C)C + hydrogen atom, [H] | 448.9 |
| C-O | [CH]=CC#CC + C[Si](C)(C)[O] | 474.2 |
| C-C | methyl radical, [CH3] + [C]#CC=CO[Si](C)(C)C | 490.9 |
| C-C | [C]#CC + [CH]=CO[Si](C)(C)C | 584.0 |

**CC(=O)CC1=CCC1**

| bond | radicals formed | bond dissociation enthalpy (kJ/mol) |
| --- | --- | --- |
| C-C | acetyl radical, C[C]=O + [CH2]C1=CCC1 | 285.3 |
| C-H | CC(=O)[CH]C1=CCC1 + hydrogen atom, [H] | 333.6 |
| C-C | methyl radical, [CH3] + O=[C]CC1=CCC1 | 352.6 |
| C-H | CC(=O)CC1=C[CH]C1 + hydrogen atom, [H] | 381.4 |
| C-H | CC(=O)CC1=CC[CH]1 + hydrogen atom, [H] | 383.8 |
| C-H | [CH2]C(=O)CC1=CCC1 + hydrogen atom, [H] | 402.4 |
| C-C | [CH2]C(C)=O + [C]1=CCC1 | 408.8 |
| C-H | CC(=O)CC1=[C]CC1 + hydrogen atom, [H] | 466.8 |

**NCC(F)Cc1ccc(Cl)cc1**

| bond | radicals formed | bond dissociation enthalpy (kJ/mol) |
| --- | --- | --- |
| C-C | NC[CH]F + [CH2]c1ccc(Cl)cc1 | 336.6 |
| C-C | [CH2]N + F[CH]Cc1ccc(Cl)cc1 | 360.7 |
| C-N | amino radical, [NH2] + [CH2]C(F)Cc1ccc(Cl)cc1 | 368.5 |
| C-H | NCC(F)[CH]c1ccc(Cl)cc1 + hydrogen atom, [H] | 381.1 |
| C-H | N[CH]C(F)Cc1ccc(Cl)cc1 + hydrogen atom, [H] | 385.6 |
| C-Cl | NCC(F)Cc1cc[c]cc1 + chlorine atom, [Cl] | 409.1 |
| C-H | NC[C](F)Cc1ccc(Cl)cc1 + hydrogen atom, [H] | 415.4 |
| N-H | [NH]CC(F)Cc1ccc(Cl)cc1 + hydrogen atom, [H] | 421.1 |
| C-C | [CH2]C(F)CN + Clc1cc[c]cc1 | 439.7 |
| C-H | NCC(F)Cc1[c]cc(Cl)cc1 + hydrogen atom, [H] | 471.4 |
| C-H | NCC(F)Cc1c[c]c(Cl)cc1 + hydrogen atom, [H] | 478.4 |
| C-F | NC[CH]Cc1ccc(Cl)cc1 + fluorine atom, [F] | 484.6 |